**Enthalpies of homolysis, computed (isolated molecules, 298.15 K, machine-learned potential, ±0.5 kcal/mol)**

**[N-]=[N+]=CC(=O)CCF**

| bond | radicals formed | enthalpy of homolysis (kcal/mol) |
| --- | --- | --- |
| C-C | [N-]=[N+]=C[C]=O + [CH2]CF | 83.9 |
| C-C | [CH2]C(=O)C=[N+]=[N-] + [CH2]F | 86.5 |
| C-C | [CH]=[N+]=[N-] + O=[C]CCF | 89.7 |
| C-H | [N-]=[N+]=CC(=O)[CH]CF + hydrogen atom ([H]) | 94.0 |
| C-H | [N-]=[N+]=CC(=O)C[CH]F + hydrogen atom ([H]) | 99.6 |
| C-H | [N-]=[N+]=[C]C(=O)CCF + hydrogen atom ([H]) | 106.1 |
| C-F | [CH2]CC(=O)C=[N+]=[N-] + fluorine atom ([F]) | 112.3 |

**C=CC1C(=O)NC1CC**

| bond | radicals formed | enthalpy of homolysis (kcal/mol) |
| --- | --- | --- |
| C-H | C=C[C]1C(=O)NC1CC + hydrogen atom ([H]) | 85.0 |
| C-C | C=CC1[CH]NC1=O + ethyl radical ([CH2]C) | 89.4 |
| C-C | [CH2]C1NC(=O)C1C=C + methyl radical ([CH3]) | 89.4 |
| C-H | C=CC1[C](CC)NC1=O + hydrogen atom ([H]) | 97.3 |
| C-H | C=CC1C(=O)NC1[CH]C + hydrogen atom ([H]) | 98.4 |
| C-C | vinyl radical ([CH]=C) + CCC1[CH]C(=O)N1 | 101.4 |
| C-H | [CH2]CC1NC(=O)C1C=C + hydrogen atom ([H]) | 101.6 |
| C-H | C=[C]C1C(=O)NC1CC + hydrogen atom ([H]) | 107.3 |
| N-H | C=CC1C(=O)[N]C1CC + hydrogen atom ([H]) | 108.4 |
| C-H | [CH]=CC1C(=O)NC1CC + hydrogen atom ([H]) | 112.1 |